# Computed bond dissociation enthalpies (isolated molecules, 298.15 K, from a machine-learned potential, ±0.5 kcal/mol)

## C#CN1CCC(OC)C1

{"bond": "C-N", "radicals_formed": "[C]#C + COC1CC[N]C1", "bond_dissociation_enthalpy_kcal_per_mol": 113.1}
{"bond": "C-O", "radicals_formed": "C#CN1C[CH]CC1 + methoxy radical, C[O]", "bond_dissociation_enthalpy_kcal_per_mol": 84.9}
{"bond": "C-O", "radicals_formed": "C#CN1CCC([O])C1 + methyl radical, [CH3]", "bond_dissociation_enthalpy_kcal_per_mol": 83.8}
{"bond": "C-H", "radicals_formed": "[C]#CN1CCC(OC)C1 + hydrogen atom, [H]", "bond_dissociation_enthalpy_kcal_per_mol": 111.7}
{"bond": "C-H", "radicals_formed": "C#CN1[CH]CC(OC)C1 + hydrogen atom, [H]", "bond_dissociation_enthalpy_kcal_per_mol": 92.2}
{"bond": "C-H", "radicals_formed": "C#CN1C[CH]C(OC)C1 + hydrogen atom, [H]", "bond_dissociation_enthalpy_kcal_per_mol": 101.2}
{"bond": "C-H", "radicals_formed": "C#CN1CC[C](OC)C1 + hydrogen atom, [H]", "bond_dissociation_enthalpy_kcal_per_mol": 95.7}
{"bond": "C-H", "radicals_formed": "C#CN1CCC(O[CH2])C1 + hydrogen atom, [H]", "bond_dissociation_enthalpy_kcal_per_mol": 95.8}
{"bond": "C-H", "radicals_formed": "C#CN1[CH]C(OC)CC1 + hydrogen atom, [H]", "bond_dissociation_enthalpy_kcal_per_mol": 90.0}

## CSc1nccc(S)n1

{"bond": "C-S", "radicals_formed": "methyl radical, [CH3] + [S]c1nccc(S)n1", "bond_dissociation_enthalpy_kcal_per_mol": 77.5}
{"bond": "C-S", "radicals_formed": "C[S] + Sc1ccn[c]n1", "bond_dissociation_enthalpy_kcal_per_mol": 86.9}
{"bond": "C-S", "radicals_formed": "CSc1n[c]ccn1 + sulfanyl radical, [SH]", "bond_dissociation_enthalpy_kcal_per_mol": 85.4}
{"bond": "C-H", "radicals_formed": "[CH2]Sc1nccc(S)n1 + hydrogen atom, [H]", "bond_dissociation_enthalpy_kcal_per_mol": 95.1}
{"bond": "C-H", "radicals_formed": "CSc1n[c]cc(S)n1 + hydrogen atom, [H]", "bond_dissociation_enthalpy_kcal_per_mol": 107.2}
{"bond": "C-H", "radicals_formed": "CSc1nc[c]c(S)n1 + hydrogen atom, [H]", "bond_dissociation_enthalpy_kcal_per_mol": 115.5}
{"bond": "S-H", "radicals_formed": "CSc1nccc([S])n1 + hydrogen atom, [H]", "bond_dissociation_enthalpy_kcal_per_mol": 88.9}